Enthalpies of isomers, calculated (isolated molecules, 298.15 K)

**C9H14S (±0.5 kcal/mol)**

isomer: ΔH relative to the lowest isomer listed (kcal/mol)
- Cc1ccc(C(C)(C)C)s1: 0.0
- SC1=CCC[C@H]1C1CCC1: 31.2
- CC(C)/C=C/C=C/C=C/S: 32.9
- C=C[C@H](S/C=C\C)C(=C)C: 43.6
- CS/C=C\C=C\C1CCC1: 46.2
- C#CCCSCC1CCC1: 64.7

**C8H16O2Si (±0.2 kcal/mol)**

- C[Si](C)(C)CO/C=C/[C@H]1CO1: 0.0
- C[Si](C)(C)CO/C=C\[C@H]1CO1: 0.7

**C9H14O (±0.5 kcal/mol)**

- O=C1CCCC[C@H]1C1CC1: 0.0
- C[C@H]1C=CCC[C@@H]1[C@@H]1CO1: 18.2
- OCCC1=C[C@H]1C1CCC1: 62.0